# Bonds broken and formed, computed (isolated molecules, 298.15 K, bond dissociation enthalpies in kJ/mol, machine-learned potential, ±2 kJ/mol)

CCC1C=CC=CC1=O + OO (hydrogen peroxide) → O (water) + O=C1C=CC=CC1CCO; broken H-C in CCC1C=CC=CC1=O 425.3, O-O in OO (hydrogen peroxide) 209.5; formed H-O in O (water) 496.4, C-O in O=C1C=CC=CC1CCO 403.7; ΔH 634.8 - 900.1 = -265.3 kJ/mol